Distorted molecules: calculated forces (kJ/mol/nm, ±9) and positions (nm); atoms in the order of the SMILES, hydrogens last

C#CC[C@H]1C(=O)NC(=O)[C@H]1C#CC

Energy above the relaxed shape: 43.2 kJ/mol

C1: force (-6, 54, 19); at (-0.1521, -0.3047, -0.0644)
C2: force (21, -62, -44); at (-0.1588, -0.1957, -0.0134)
C3: force (-25, -17, 38); at (-0.1652, -0.0617, 0.0441)
C4: force (-235, 171, 213); at (-0.1262, 0.0446, -0.0577)
C5: force (-3747, 2002, 3044); at (-0.1469, 0.1856, -0.0044)
O6: force (4663, -2002, -3702); at (-0.2448, 0.2288, 0.0735)
N7: force (-736, -100, 466); at (-0.0455, 0.2639, -0.0568)
C8: force (140, -176, -113); at (0.0511, 0.1937, -0.1269)
O9: force (-73, 20, 51); at (0.1422, 0.2425, -0.1879)
C10: force (17, 61, -4); at (0.0198, 0.0446, -0.1079)
C11: force (37, -23, 52); at (0.1149, -0.0101, -0.0116)
C12: force (-29, 12, -39); at (0.1927, -0.0531, 0.0699)
C13: force (-1, 22, 10); at (0.2876, -0.1071, 0.1666)
H14: force (-2, -10, -1); at (-0.1466, -0.4013, -0.1080)
H15: force (-1, 5, -4); at (-0.0989, -0.0557, 0.1304)
H16: force (15, 22, -8); at (-0.2663, -0.0404, 0.0791)
H17: force (-10, 6, -2); at (-0.1921, 0.0359, -0.1444)
H18: force (-12, 22, 20); at (-0.0420, 0.3638, -0.0448)
H19: force (-17, 5, 8); at (0.0306, -0.0063, -0.2036)
H20: force (0, -2, -2); at (0.2404, -0.1835, 0.2280)
H21: force (-2, -9, -3); at (0.3245, -0.0283, 0.2321)
H22: force (3, -5, -2); at (0.3727, -0.1518, 0.1156)

O=P(O)(O)C/C=C/Cc1ccccc1

Energy above the relaxed shape: 69.9 kJ/mol

O1: force (-4229, -8108, 3993); at (0.0639, -0.2735, -0.1496)
P2: force (5409, 10594, -5557); at (0.1200, -0.1643, -0.2047)
O3: force (296, -1349, 450); at (0.0246, -0.0330, -0.2289)
O4: force (-738, -520, 1238); at (0.1838, -0.1723, -0.3553)
C5: force (-619, -696, 117); at (0.2642, -0.0870, -0.1185)
C6: force (135, 13, -48); at (0.2144, -0.0609, 0.0205)
C7: force (-22, 27, 23); at (0.1613, 0.0554, 0.0582)
C8: force (-10, 9, -6); at (0.0811, 0.0732, 0.1836)
C9: force (12, -35, -10); at (-0.0655, 0.0785, 0.1462)
C10: force (-24, 21, 6); at (-0.1408, 0.1940, 0.1644)
C11: force (21, 7, 8); at (-0.2742, 0.1992, 0.1240)
C12: force (15, 0, 3); at (-0.3335, 0.0886, 0.0649)
C13: force (32, -14, 10); at (-0.2591, -0.0278, 0.0465)
C14: force (-21, 28, 14); at (-0.1262, -0.0327, 0.0866)
H15: force (-88, 158, -14); at (-0.0387, -0.0268, -0.1563)
H16: force (63, 5, -208); at (0.1337, -0.2367, -0.4063)
H17: force (69, 13, 65); at (0.3452, -0.1599, -0.1209)
H18: force (-244, -130, -152); at (0.2971, 0.0043, -0.1680)
H19: force (-8, -1, 52); at (0.2092, -0.1464, 0.0869)
H20: force (6, -15, 7); at (0.1628, 0.1393, -0.0107)
H21: force (1, -5, -1); at (0.1085, 0.1649, 0.2358)
H22: force (-1, -2, 10); at (0.0994, -0.0106, 0.2509)
H23: force (-5, -13, -8); at (-0.0950, 0.2808, 0.2102)
H24: force (-5, -1, 0); at (-0.3311, 0.2900, 0.1387)
H25: force (-21, -1, -9); at (-0.4367, 0.0926, 0.0334)
H26: force (-12, -6, -4); at (-0.3045, -0.1148, 0.0012)
H27: force (-9, 22, 17); at (-0.0689, -0.1236, 0.0717)

N#Cc1ccc([C@H]2C=CCC[C@@H]2F)cc1

Energy above the relaxed shape: 229.2 kJ/mol

N1: force (-3319, -8671, -1516); at (-0.1958, -0.5727, -0.0718)
C2: force (3362, 8922, 1787); at (-0.1570, -0.4720, -0.0563)
C3: force (-580, 27, 2403); at (-0.1084, -0.3405, -0.0240)
C4: force (383, -373, -1271); at (-0.1233, -0.2844, 0.1048)
C5: force (-1483, -1349, 1200); at (-0.0701, -0.1557, 0.1300)
C6: force (772, -3433, -5089); at (-0.0119, -0.0759, 0.0404)
C7: force (-3369, 1758, 4104); at (0.0450, 0.0540, 0.0603)
C8: force (2747, 784, -1845); at (0.1691, 0.0846, 0.0015)
C9: force (3881, -2011, -302); at (0.1973, 0.2014, -0.0601)
C10: force (-3581, 1629, -1276); at (0.1135, 0.3144, -0.0602)
C11: force (-3616, -31, -2332); at (0.0002, 0.3008, 0.0373)
C12: force (-63, -375, -3091); at (-0.0614, 0.1626, 0.0304)
F13: force (-108, -246, 1435); at (-0.1768, 0.1552, 0.1022)
C14: force (1700, 5658, 3183); at (0.0024, -0.1424, -0.0955)
C15: force (-470, -3631, -5504); at (-0.0405, -0.2635, -0.1146)
H16: force (-55, 106, 51); at (-0.1705, -0.3413, 0.1834)
H17: force (-40, 497, 1409); at (-0.0877, -0.1191, 0.2264)
H18: force (234, 83, -535); at (0.0537, 0.0608, 0.1725)
H19: force (98, 159, -273); at (0.2429, 0.0052, 0.0076)
H20: force (-1592, -632, 859); at (0.3007, 0.2185, -0.1087)
H21: force (1210, 962, 25); at (0.1570, 0.4073, -0.0368)
H22: force (666, -114, 650); at (0.0644, 0.3294, -0.1609)
H23: force (1390, 336, 3176); at (0.0209, 0.3238, 0.1334)
H24: force (1199, -753, -384); at (-0.0871, 0.3732, 0.0204)
H25: force (1176, 642, 871); at (-0.1043, 0.1380, -0.0738)
H26: force (-475, -818, -133); at (0.0588, -0.0782, -0.1650)
H27: force (-69, 871, 2398); at (-0.0303, -0.3084, -0.2247)

N/C=C\[C@H]1C[C@H]1c1ccncc1

Energy above the relaxed shape: 39.4 kJ/mol

N1: force (641, -717, 338); at (0.1281, 0.3395, -0.0635)
C2: force (1108, 1032, -2084); at (0.1646, 0.2102, -0.1005)
C3: force (-370, -2007, 530); at (0.1446, 0.1021, -0.0288)
C4: force (1653, 391, -600); at (0.0696, 0.1043, 0.1015)
C5: force (-1498, 788, -348); at (-0.0735, 0.1383, 0.1066)
C6: force (-99, 662, 388); at (-0.0299, -0.0032, 0.1358)
C7: force (346, -820, 1509); at (-0.0598, -0.1145, 0.0453)
C8: force (251, 890, -342); at (-0.0550, -0.2456, 0.0980)
C9: force (480, -1330, 3657); at (-0.0774, -0.3504, 0.0108)
N10: force (-527, -490, -3189); at (-0.1071, -0.3394, -0.1127)
C11: force (-279, 1943, 291); at (-0.1111, -0.2187, -0.1648)
C12: force (-415, 36, -2338); at (-0.0897, -0.1018, -0.0869)
H13: force (-189, 855, -964); at (0.1098, 0.3975, -0.1402)
H14: force (-517, -9, 558); at (0.0545, 0.3435, 0.0028)
H15: force (-807, 37, 1453); at (0.2221, 0.2052, -0.1989)
H16: force (-254, 750, 371); at (0.1824, 0.0052, -0.0673)
H17: force (-385, -349, 63); at (0.1326, 0.1445, 0.1815)
H18: force (338, -514, -302); at (-0.1138, 0.2012, 0.1875)
H19: force (426, -180, 532); at (-0.1265, 0.1553, 0.0112)
H20: force (-75, -270, 239); at (-0.0302, -0.0273, 0.2403)
H21: force (-112, 19, -243); at (-0.0296, -0.2630, 0.2024)
H22: force (-8, 384, -367); at (-0.0738, -0.4519, 0.0539)
H23: force (182, -348, 329); at (-0.1389, -0.2049, -0.2698)
H24: force (114, -753, 519); at (-0.0970, -0.0036, -0.1382)